Computed bond strengths (gas phase, 298.15 K, some bonds left out, ±0.6 kcal/mol)

Cc1ccc(-c2ccc(C)cc2)cc1:

{"bond": "C-C", "radicals_formed": "Cc1cc[c]cc1 + Cc1cc[c]cc1", "bond_dissociation_enthalpy_kcal_per_mol": 118.6}
{"bond": "C-H", "radicals_formed": "Cc1[c]cc(-c2ccc(C)cc2)cc1 + [H]", "bond_dissociation_enthalpy_kcal_per_mol": 112.4}
{"bond": "C-H", "radicals_formed": "Cc1c[c]c(-c2ccc(C)cc2)cc1 + [H]", "bond_dissociation_enthalpy_kcal_per_mol": 112.3}
{"bond": "C-C", "radicals_formed": "[CH3] + Cc1ccc(-c2cc[c]cc2)cc1", "bond_dissociation_enthalpy_kcal_per_mol": 103.4}
{"bond": "C-H", "radicals_formed": "[CH2]c1ccc(-c2ccc(C)cc2)cc1 + [H]", "bond_dissociation_enthalpy_kcal_per_mol": 88.7}

Cc1ccc(C(=O)OO)cc1:

{"bond": "C-H", "radicals_formed": "Cc1c[c]c(C(=O)OO)cc1 + [H]", "bond_dissociation_enthalpy_kcal_per_mol": 114.8}
{"bond": "C-H", "radicals_formed": "Cc1[c]cc(C(=O)OO)cc1 + [H]", "bond_dissociation_enthalpy_kcal_per_mol": 113.1}
{"bond": "C-C", "radicals_formed": "[CH3] + O=C(OO)c1cc[c]cc1", "bond_dissociation_enthalpy_kcal_per_mol": 104.1}
{"bond": "O-H", "radicals_formed": "Cc1ccc(C(=O)O[O])cc1 + [H]", "bond_dissociation_enthalpy_kcal_per_mol": 97.2}
{"bond": "C-H", "radicals_formed": "[CH2]c1ccc(C(=O)OO)cc1 + [H]", "bond_dissociation_enthalpy_kcal_per_mol": 89.2}
{"bond": "C-O", "radicals_formed": "Cc1ccc([C]=O)cc1 + [O]O", "bond_dissociation_enthalpy_kcal_per_mol": 82.3}
{"bond": "O-O", "radicals_formed": "Cc1ccc(C([O])=O)cc1 + [OH]", "bond_dissociation_enthalpy_kcal_per_mol": 45.3}